Bond strengths (computed, gas phase, 298.15 K, ±2 kJ/mol)

**NC(=O)c1cccc2cc(F)[nH]c12**

{"bond": "C-N", "radicals_formed": "amino radical, [NH2] + O=[C]c1cccc2cc(F)[nH]c12", "bond_dissociation_enthalpy_kj_per_mol": 418}
{"bond": "C-C", "radicals_formed": "N[C]=O + Fc1cc2ccc[c]c2[nH]1", "bond_dissociation_enthalpy_kj_per_mol": 448}
{"bond": "C-F", "radicals_formed": "NC(=O)c1cccc2c[c][nH]c12 + fluorine atom, [F]", "bond_dissociation_enthalpy_kj_per_mol": 544}
{"bond": "N-H", "radicals_formed": "[NH]C(=O)c1cccc2cc(F)[nH]c12 + hydrogen atom, [H]", "bond_dissociation_enthalpy_kj_per_mol": 466}
{"bond": "C-H", "radicals_formed": "NC(=O)c1[c]ccc2cc(F)[nH]c12 + hydrogen atom, [H]", "bond_dissociation_enthalpy_kj_per_mol": 466}
{"bond": "C-H", "radicals_formed": "NC(=O)c1c[c]cc2cc(F)[nH]c12 + hydrogen atom, [H]", "bond_dissociation_enthalpy_kj_per_mol": 474}
{"bond": "C-H", "radicals_formed": "NC(=O)c1cc[c]c2cc(F)[nH]c12 + hydrogen atom, [H]", "bond_dissociation_enthalpy_kj_per_mol": 474}
{"bond": "C-H", "radicals_formed": "NC(=O)c1cccc2[c]c(F)[nH]c12 + hydrogen atom, [H]", "bond_dissociation_enthalpy_kj_per_mol": 510}
{"bond": "N-H", "radicals_formed": "NC(=O)c1cccc2c1[N]C(F)=C2 + hydrogen atom, [H]", "bond_dissociation_enthalpy_kj_per_mol": 366}

**NCc1cc2cccc(C(=O)O)c2[nH]1**

{"bond": "C-N", "radicals_formed": "amino radical, [NH2] + [CH2]c1cc2cccc(C(=O)O)c2[nH]1", "bond_dissociation_enthalpy_kj_per_mol": 298}
{"bond": "C-C", "radicals_formed": "[CH2]N + O=C(O)c1cccc2c[c][nH]c12", "bond_dissociation_enthalpy_kj_per_mol": 436}
{"bond": "C-C", "radicals_formed": "NCc1cc2ccc[c]c2[nH]1 + O=[C]O", "bond_dissociation_enthalpy_kj_per_mol": 468}
{"bond": "C-O", "radicals_formed": "NCc1cc2cccc([C]=O)c2[nH]1 + hydroxyl radical, [OH]", "bond_dissociation_enthalpy_kj_per_mol": 459}
{"bond": "N-H", "radicals_formed": "[NH]Cc1cc2cccc(C(=O)O)c2[nH]1 + hydrogen atom, [H]", "bond_dissociation_enthalpy_kj_per_mol": 426}
{"bond": "C-H", "radicals_formed": "N[CH]c1cc2cccc(C(=O)O)c2[nH]1 + hydrogen atom, [H]", "bond_dissociation_enthalpy_kj_per_mol": 336}
{"bond": "C-H", "radicals_formed": "NCc1[c]c2cccc(C(=O)O)c2[nH]1 + hydrogen atom, [H]", "bond_dissociation_enthalpy_kj_per_mol": 502}
{"bond": "C-H", "radicals_formed": "NCc1cc2[c]ccc(C(=O)O)c2[nH]1 + hydrogen atom, [H]", "bond_dissociation_enthalpy_kj_per_mol": 472}
{"bond": "C-H", "radicals_formed": "NCc1cc2c[c]cc(C(=O)O)c2[nH]1 + hydrogen atom, [H]", "bond_dissociation_enthalpy_kj_per_mol": 474}
{"bond": "C-H", "radicals_formed": "NCc1cc2cc[c]c(C(=O)O)c2[nH]1 + hydrogen atom, [H]", "bond_dissociation_enthalpy_kj_per_mol": 477}
{"bond": "O-H", "radicals_formed": "NCc1cc2cccc(C([O])=O)c2[nH]1 + hydrogen atom, [H]", "bond_dissociation_enthalpy_kj_per_mol": 463}
{"bond": "N-H", "radicals_formed": "NCC1=Cc2cccc(C(=O)O)c2[N]1 + hydrogen atom, [H]", "bond_dissociation_enthalpy_kj_per_mol": 421}

**NCc1cc2cccc(C(F)(F)F)c2[nH]1**

{"bond": "C-N", "radicals_formed": "amino radical, [NH2] + [CH2]c1cc2cccc(C(F)(F)F)c2[nH]1", "bond_dissociation_enthalpy_kj_per_mol": 302}
{"bond": "C-C", "radicals_formed": "[CH2]N + FC(F)(F)c1cccc2c[c][nH]c12", "bond_dissociation_enthalpy_kj_per_mol": 441}
{"bond": "C-C", "radicals_formed": "NCc1cc2ccc[c]c2[nH]1 + F[C](F)F", "bond_dissociation_enthalpy_kj_per_mol": 472}
{"bond": "C-F", "radicals_formed": "NCc1cc2cccc([C](F)F)c2[nH]1 + fluorine atom, [F]", "bond_dissociation_enthalpy_kj_per_mol": 500}
{"bond": "N-H", "radicals_formed": "[NH]Cc1cc2cccc(C(F)(F)F)c2[nH]1 + hydrogen atom, [H]", "bond_dissociation_enthalpy_kj_per_mol": 422}
{"bond": "C-H", "radicals_formed": "N[CH]c1cc2cccc(C(F)(F)F)c2[nH]1 + hydrogen atom, [H]", "bond_dissociation_enthalpy_kj_per_mol": 340}
{"bond": "C-H", "radicals_formed": "NCc1[c]c2cccc(C(F)(F)F)c2[nH]1 + hydrogen atom, [H]", "bond_dissociation_enthalpy_kj_per_mol": 503}
{"bond": "C-H", "radicals_formed": "NCc1cc2[c]ccc(C(F)(F)F)c2[nH]1 + hydrogen atom, [H]", "bond_dissociation_enthalpy_kj_per_mol": 473}
{"bond": "C-H", "radicals_formed": "NCc1cc2c[c]cc(C(F)(F)F)c2[nH]1 + hydrogen atom, [H]", "bond_dissociation_enthalpy_kj_per_mol": 475}
{"bond": "C-H", "radicals_formed": "NCc1cc2cc[c]c(C(F)(F)F)c2[nH]1 + hydrogen atom, [H]", "bond_dissociation_enthalpy_kj_per_mol": 478}
{"bond": "N-H", "radicals_formed": "NCC1=Cc2cccc(C(F)(F)F)c2[N]1 + hydrogen atom, [H]", "bond_dissociation_enthalpy_kj_per_mol": 406}

**NCc1cc2cccc(C(N)=O)c2[nH]1**

{"bond": "C-N", "radicals_formed": "amino radical, [NH2] + [CH2]c1cc2cccc(C(N)=O)c2[nH]1", "bond_dissociation_enthalpy_kj_per_mol": 297}
{"bond": "C-C", "radicals_formed": "[CH2]N + NC(=O)c1cccc2c[c][nH]c12", "bond_dissociation_enthalpy_kj_per_mol": 434}
{"bond": "C-C", "radicals_formed": "NCc1cc2ccc[c]c2[nH]1 + N[C]=O", "bond_dissociation_enthalpy_kj_per_mol": 443}
{"bond": "C-N", "radicals_formed": "NCc1cc2cccc([C]=O)c2[nH]1 + amino radical, [NH2]", "bond_dissociation_enthalpy_kj_per_mol": 413}
{"bond": "N-H", "radicals_formed": "[NH]Cc1cc2cccc(C(N)=O)c2[nH]1 + hydrogen atom, [H]", "bond_dissociation_enthalpy_kj_per_mol": 422}
{"bond": "C-H", "radicals_formed": "N[CH]c1cc2cccc(C(N)=O)c2[nH]1 + hydrogen atom, [H]", "bond_dissociation_enthalpy_kj_per_mol": 335}
{"bond": "C-H", "radicals_formed": "NCc1[c]c2cccc(C(N)=O)c2[nH]1 + hydrogen atom, [H]", "bond_dissociation_enthalpy_kj_per_mol": 502}
{"bond": "C-H", "radicals_formed": "NCc1cc2[c]ccc(C(N)=O)c2[nH]1 + hydrogen atom, [H]", "bond_dissociation_enthalpy_kj_per_mol": 472}
{"bond": "C-H", "radicals_formed": "NCc1cc2c[c]cc(C(N)=O)c2[nH]1 + hydrogen atom, [H]", "bond_dissociation_enthalpy_kj_per_mol": 473}
{"bond": "C-H", "radicals_formed": "NCc1cc2cc[c]c(C(N)=O)c2[nH]1 + hydrogen atom, [H]", "bond_dissociation_enthalpy_kj_per_mol": 465}
{"bond": "N-H", "radicals_formed": "[NH]C(=O)c1cccc2cc(CN)[nH]c12 + hydrogen atom, [H]", "bond_dissociation_enthalpy_kj_per_mol": 462}
{"bond": "N-H", "radicals_formed": "NCC1=Cc2cccc(C(N)=O)c2[N]1 + hydrogen atom, [H]", "bond_dissociation_enthalpy_kj_per_mol": 385}

**NCc1cc2cccc(CN)c2[nH]1**

{"bond": "C-N", "radicals_formed": "amino radical, [NH2] + [CH2]c1cc2cccc(CN)c2[nH]1", "bond_dissociation_enthalpy_kj_per_mol": 297}
{"bond": "C-C", "radicals_formed": "[CH2]N + NCc1cccc2c[c][nH]c12", "bond_dissociation_enthalpy_kj_per_mol": 432}
{"bond": "C-C", "radicals_formed": "NCc1cc2ccc[c]c2[nH]1 + [CH2]N", "bond_dissociation_enthalpy_kj_per_mol": 412}
{"bond": "C-N", "radicals_formed": "[CH2]c1cccc2cc(CN)[nH]c12 + amino radical, [NH2]", "bond_dissociation_enthalpy_kj_per_mol": 311}
{"bond": "N-H", "radicals_formed": "[NH]Cc1cc2cccc(CN)c2[nH]1 + hydrogen atom, [H]", "bond_dissociation_enthalpy_kj_per_mol": 419}
{"bond": "C-H", "radicals_formed": "N[CH]c1cc2cccc(CN)c2[nH]1 + hydrogen atom, [H]", "bond_dissociation_enthalpy_kj_per_mol": 336}
{"bond": "C-H", "radicals_formed": "NCc1[c]c2cccc(CN)c2[nH]1 + hydrogen atom, [H]", "bond_dissociation_enthalpy_kj_per_mol": 501}
{"bond": "C-H", "radicals_formed": "NCc1cc2[c]ccc(CN)c2[nH]1 + hydrogen atom, [H]", "bond_dissociation_enthalpy_kj_per_mol": 472}
{"bond": "C-H", "radicals_formed": "NCc1cc2c[c]cc(CN)c2[nH]1 + hydrogen atom, [H]", "bond_dissociation_enthalpy_kj_per_mol": 472}
{"bond": "C-H", "radicals_formed": "NCc1cc2cc[c]c(CN)c2[nH]1 + hydrogen atom, [H]", "bond_dissociation_enthalpy_kj_per_mol": 472}
{"bond": "C-H", "radicals_formed": "N[CH]c1cccc2cc(CN)[nH]c12 + hydrogen atom, [H]", "bond_dissociation_enthalpy_kj_per_mol": 347}
{"bond": "N-H", "radicals_formed": "[NH]Cc1cccc2cc(CN)[nH]c12 + hydrogen atom, [H]", "bond_dissociation_enthalpy_kj_per_mol": 420}
{"bond": "N-H", "radicals_formed": "NCC1=Cc2cccc(CN)c2[N]1 + hydrogen atom, [H]", "bond_dissociation_enthalpy_kj_per_mol": 390}

**NCc1cc2cccc(Cc3ccccc3)c2[nH]1**

{"bond": "C-N", "radicals_formed": "amino radical, [NH2] + [CH2]c1cc2cccc(Cc3ccccc3)c2[nH]1", "bond_dissociation_enthalpy_kj_per_mol": 300}
{"bond": "C-C", "radicals_formed": "[CH2]N + [c]1cc2cccc(Cc3ccccc3)c2[nH]1", "bond_dissociation_enthalpy_kj_per_mol": 437}
{"bond": "C-C", "radicals_formed": "NCc1cc2ccc[c]c2[nH]1 + benzyl radical, [CH2]c1ccccc1", "bond_dissociation_enthalpy_kj_per_mol": 392}
{"bond": "C-C", "radicals_formed": "[CH2]c1cccc2cc(CN)[nH]c12 + phenyl radical, [c]1ccccc1", "bond_dissociation_enthalpy_kj_per_mol": 382}
{"bond": "N-H", "radicals_formed": "[NH]Cc1cc2cccc(Cc3ccccc3)c2[nH]1 + hydrogen atom, [H]", "bond_dissociation_enthalpy_kj_per_mol": 422}
{"bond": "C-H", "radicals_formed": "N[CH]c1cc2cccc(Cc3ccccc3)c2[nH]1 + hydrogen atom, [H]", "bond_dissociation_enthalpy_kj_per_mol": 343}
{"bond": "C-H", "radicals_formed": "NCc1[c]c2cccc(Cc3ccccc3)c2[nH]1 + hydrogen atom, [H]", "bond_dissociation_enthalpy_kj_per_mol": 501}
{"bond": "C-H", "radicals_formed": "NCc1cc2[c]ccc(Cc3ccccc3)c2[nH]1 + hydrogen atom, [H]", "bond_dissociation_enthalpy_kj_per_mol": 473}
{"bond": "C-H", "radicals_formed": "NCc1cc2c[c]cc(Cc3ccccc3)c2[nH]1 + hydrogen atom, [H]", "bond_dissociation_enthalpy_kj_per_mol": 472}
{"bond": "C-H", "radicals_formed": "NCc1cc2cc[c]c(Cc3ccccc3)c2[nH]1 + hydrogen atom, [H]", "bond_dissociation_enthalpy_kj_per_mol": 472}
{"bond": "C-H", "radicals_formed": "NCc1cc2cccc([CH]c3ccccc3)c2[nH]1 + hydrogen atom, [H]", "bond_dissociation_enthalpy_kj_per_mol": 351}
{"bond": "C-H", "radicals_formed": "NCc1cc2cccc(Cc3[c]cccc3)c2[nH]1 + hydrogen atom, [H]", "bond_dissociation_enthalpy_kj_per_mol": 472}
{"bond": "C-H", "radicals_formed": "NCc1cc2cccc(Cc3c[c]ccc3)c2[nH]1 + hydrogen atom, [H]", "bond_dissociation_enthalpy_kj_per_mol": 470}
{"bond": "C-H", "radicals_formed": "NCc1cc2cccc(Cc3cc[c]cc3)c2[nH]1 + hydrogen atom, [H]", "bond_dissociation_enthalpy_kj_per_mol": 472}
{"bond": "N-H", "radicals_formed": "NCC1=Cc2cccc(Cc3ccccc3)c2[N]1 + hydrogen atom, [H]", "bond_dissociation_enthalpy_kj_per_mol": 391}